# Computed tautomeric equilibria (gas phase, 298.15 K, from a machine-learned potential, ±0.013 eV)

tautomer A,tautomer B,ΔH (A to B) (eV),ΔG (A to B) (eV),B at equilibrium (%)
C=CC(Cl)=CO,C=CC(Cl)C=O,0.034,-0.005,55